## Calculated bond dissociation enthalpy by substituent (gas phase, 298.15 K, ±0.5 kcal/mol)

substituent	molecule	product	bond dissociation enthalpy (kcal/mol)
benzyl	N#Cc1ncccc1Cc1ccccc1	N#Cc1n[c]ccc1Cc1ccccc1 + [H]	108.3
methoxycarbonyl	COC(=O)c1cccnc1C#N	COC(=O)c1cc[c]nc1C#N + [H]	108.4
aminomethyl	N#Cc1ncccc1CN	N#Cc1n[c]ccc1CN + [H]	108.4
ethyl	CCc1cccnc1C#N	CCc1cc[c]nc1C#N + [H]	108.4
acetyl	CC(=O)c1cccnc1C#N	CC(=O)c1cc[c]nc1C#N + [H]	108.4
methylthio	CSc1cccnc1C#N	CSc1cc[c]nc1C#N + [H]	108.6
bromo	N#Cc1ncccc1Br	N#Cc1n[c]ccc1Br + [H]	108.9
methylsulfonyl	CS(=O)(=O)c1cccnc1C#N	CS(=O)(=O)c1cc[c]nc1C#N + [H]	108.9
chloro	N#Cc1ncccc1Cl	N#Cc1n[c]ccc1Cl + [H]	109.0
amino	N#Cc1ncccc1N	N#Cc1n[c]ccc1N + [H]	109.1
nitro	N#Cc1ncccc1[N+](=O)[O-]	N#Cc1n[c]ccc1[N+](=O)[O-] + [H]	109.1
acetamido	CC(=O)Nc1cccnc1C#N	CC(=O)Nc1cc[c]nc1C#N + [H]	109.2

substituent	molecule	product	bond dissociation enthalpy (kcal/mol)
4-cyanophenyl	C=CCCC(C=C)c1ccc(C#N)cc1	[CH]=CC(CCC=C)c1ccc(C#N)cc1 + [H]	110.7
carboxymethyl	C=CCCC(C=C)CC(=O)O	[CH]=CC(CCC=C)CC(=O)O + [H]	110.8
formyl	C=CCCC(C=C)C=O	[CH]=CC(C=O)CCC=C + [H]	111.1
propynyl	C=CCCC(C#CC)C=C	[CH]=CC(C#CC)CCC=C + [H]	111.2
H	C=CCCCC=C	[CH]=CCCCC=C + [H]	111.3
cyanomethyl	C=CCCC(C=C)CC#N	[CH]=CC(CC#N)CCC=C + [H]	111.3
silyl	C=CCCC([SiH3])C=C	[CH]=CC([SiH3])CCC=C + [H]	111.4
4-nitrophenyl	C=CCCC(C=C)c1ccc([N+](=O)[O-])cc1	[CH]=CC(CCC=C)c1ccc([N+](=O)[O-])cc1 + [H]	111.5
cyano	C=CCCC(C#N)C=C	[CH]=CC(C#N)CCC=C + [H]	111.6
aminomethyl	C=CCCC(C=C)CN	[CH]=CC(CN)CCC=C + [H]	111.9
acetoxy	C=CCCC(C=C)OC(C)=O	[CH]=CC(CCC=C)OC(C)=O + [H]	111.9
phenoxy	C=CCCC(C=C)Oc1ccccc1	[CH]=CC(CCC=C)Oc1ccccc1 + [H]	112.4

substituent	molecule	product	bond dissociation enthalpy (kcal/mol)
isopropenyl	C=C(C)c1ccc(C#N)cc1	C=C(C)c1[c]cc(C#N)cc1 + [H]	112.5
methylthio	CSc1ccc(C#N)cc1	CSc1[c]cc(C#N)cc1 + [H]	112.8
4-methoxyphenyl	COc1ccc(-c2ccc(C#N)cc2)cc1	COc1ccc(-c2[c]cc(C#N)cc2)cc1 + [H]	113.0
hydroxymethyl	N#Cc1ccc(CO)cc1	N#Cc1c[c]c(CO)cc1 + [H]	113.1
ethyl	CCc1ccc(C#N)cc1	CCc1[c]cc(C#N)cc1 + [H]	113.2
methoxy	COc1ccc(C#N)cc1	COc1[c]cc(C#N)cc1 + [H]	113.2
vinyl	C=Cc1ccc(C#N)cc1	C=Cc1[c]cc(C#N)cc1 + [H]	113.6
benzyl	N#Cc1ccc(Cc2ccccc2)cc1	N#Cc1c[c]c(Cc2ccccc2)cc1 + [H]	113.7
hydroxy	N#Cc1ccc(O)cc1	N#Cc1c[c]c(O)cc1 + [H]	114.0
methoxycarbonyl	COC(=O)c1ccc(C#N)cc1	COC(=O)c1[c]cc(C#N)cc1 + [H]	114.4
oxiranyl	N#Cc1ccc(C2CO2)cc1 ((4-cyanophenyl)oxirane)	N#Cc1c[c]c(C2CO2)cc1 + [H]	114.6
fluoro	N#Cc1ccc(F)cc1	N#Cc1c[c]c(F)cc1 + [H]	116.0